# Calculated deprotonation enthalpy by substituent (isolated molecules, 298.15 K, ±0.5 kcal/mol)

| substituent | molecule | product | deprotonation enthalpy (kcal/mol) |
| --- | --- | --- | --- |
| acetyl | CC(=O)CC(=O)CF | CC(=O)[CH-]C(=O)CF | 335.8 |
| isopropyl | CC(C)CC(=O)CF | CC(C)[CH-]C(=O)CF | 358.7 |
| phenyl | O=C(CF)Cc1ccccc1 | O=C([CH-]c1ccccc1)CF | 343.4 |
| aminomethyl | NCCC(=O)CF | NC[CH-]C(=O)CF | 355.1 |
| carboxy | O=C(O)CC(=O)CF | O=C(O)[CH-]C(=O)CF | 325.3 |
| fluoro | O=C(CF)CF | O=C([CH-]F)CF | 355.9 |
| 4-methoxyphenyl | COc1ccc(CC(=O)CF)cc1 | COc1ccc([CH-]C(=O)CF)cc1 | 345.5 |
| trifluoromethyl | O=C(CF)CC(F)(F)F | O=C([CH-]C(F)(F)F)CF | 341.7 |
| H | CC(=O)CF | [CH2-]C(=O)CF | 361.5 |
| formyl | O=CCC(=O)CF | O=C[CH-]C(=O)CF | 332.2 |
| methoxy | COCC(=O)CF | CO[CH-]C(=O)CF | 357.3 |
| acetoxy | CC(=O)OCC(=O)CF | CC(=O)O[CH-]C(=O)CF | 350.7 |
| carbamoyl | NC(=O)CC(=O)CF | NC(=O)[CH-]C(=O)CF | 333.8 |
| hydroxy | O=C(CO)CF | O=C([CH-]O)CF | 355.2 |
| isopropenyl | C=C(C)CC(=O)CF | C=C(C)[CH-]C(=O)CF | 347.7 |
| phenoxy | O=C(CF)COc1ccccc1 | O=C([CH-]Oc1ccccc1)CF | 349.6 |
| methyl | CCC(=O)CF | C[CH-]C(=O)CF | 361.1 |
| tert-butyl | CC(C)(C)CC(=O)CF | CC(C)(C)[CH-]C(=O)CF | 356.7 |